# Reaction enthalpies from bond strengths, calculated (gas phase, 298.15 K, bond dissociation enthalpies in kJ/mol, machine-learned potential, ±2 kJ/mol)

NS(=O)(=O)C1(C(=O)c2ccon2)CCCCO1 + Cl (hydrogen chloride) -> Clc1ccon1 + NS(=O)(=O)C1(C=O)CCCCO1: ΔH 54 kJ/mol
  broken: C-C in NS(=O)(=O)C1(C(=O)c2ccon2)CCCCO1 414, Cl-H in Cl (hydrogen chloride) 431
  formed: C-Cl in Clc1ccon1 410, C-H in NS(=O)(=O)C1(C=O)CCCCO1 381

COC(=O)C=CCCl + Cl (hydrogen chloride) -> CCl (chloromethane) + O=C(O)C=CCCl: ΔH -10 kJ/mol
  broken: C-O in COC(=O)C=CCCl 369, Cl-H in Cl (hydrogen chloride) 431
  formed: C-Cl in CCl (chloromethane) 350, O-H in O=C(O)C=CCCl 460

O=[N+]([O-])COCC(F)(F)F + ClCl (chlorine) -> Cl (hydrogen chloride) + O=[N+]([O-])C(Cl)OCC(F)(F)F: ΔH -105 kJ/mol
  broken: H-C in O=[N+]([O-])COCC(F)(F)F 399, Cl-Cl in ClCl (chlorine) 242
  formed: H-Cl in Cl (hydrogen chloride) 431, C-Cl in O=[N+]([O-])C(Cl)OCC(F)(F)F 315

O=C(NCCO)c1cccc(C2CC2)c1 + Cl (hydrogen chloride) -> O=C(NCCO)c1cccc(C2CC2Cl)c1 + [H][H] (hydrogen): ΔH 71 kJ/mol
  broken: C-H in O=C(NCCO)c1cccc(C2CC2)c1 453, Cl-H in Cl (hydrogen chloride) 431
  formed: C-Cl in O=C(NCCO)c1cccc(C2CC2Cl)c1 378, H-H in [H][H] (hydrogen) 435

NC(C=O)C(=O)OCC(=O)O + [H][H] (hydrogen) -> O=CCC(=O)OCC(=O)O + N (ammonia): ΔH -67 kJ/mol
  broken: C-N in NC(C=O)C(=O)OCC(=O)O 329, H-H in [H][H] (hydrogen) 435
  formed: C-H in O=CCC(=O)OCC(=O)O 382, N-H in N (ammonia) 449